Electron affinities of radicals, computed (gas phase, 298.15 K, ±0.5 kcal/mol)

radical	anion	electron affinity (kcal/mol)
COCC([O])CF	COCC([O-])CF	54.9
COC(=O)[CH]C(C)(C)N	COC(=O)[CH-]C(C)(C)N	43.2
COC(=O)CC(C)(C)[NH]	COC(=O)CC(C)(C)[NH-]	26.6
N=C([O])CCl	N=C([O-])CCl	73.5
[CH2]C(=O)C1CCCC1	[CH2-]C(=O)C1CCCC1	43.7
CC(=O)[C]1CCCC1	CC(=O)[C-]1CCCC1	32.0
N=C([CH]C(=O)O)OCN	N=C([CH-]C(=O)O)OCN	62.1
N=C(CC([O])=O)OCN	N=C(CC(=O)[O-])OCN	91.9